## Heats of reaction (calculated, gas phase, 298.15 K, ±0.5 kcal/mol)

reaction: ΔH (kcal/mol) | Gibbs energy of reaction (kcal/mol)
C#CCCCS(C)=O + C (methane) ⇌ C#C (acetylene) + CCCCS(C)=O: 7.7 | 7.1
C#CCCF + C (methane) ⇌ C#C (acetylene) + CCCF: 6.3 | 6.4
C#CCCN[N+](=O)[O-] + [H][H] (hydrogen) ⇌ C=CCCN[N+](=O)[O-]: -40.5 | -31.7
C#CCCO ((2-hydroxyethyl)acetylene) ⇌ C#CCC=O + [H][H] (hydrogen): 19.5 | 10.3